# Calculated reaction enthalpies from bond strengths (gas phase, 298.15 K, bond dissociation enthalpies in kJ/mol, ±2 kJ/mol)

C=CCNc1cccc(CC)c1 + hydrogen ([H][H]) → propene (C=CC) + CCc1cccc(N)c1; broken C-N in C=CCNc1cccc(CC)c1 244, H-H in hydrogen ([H][H]) 435; formed C-H in propene (C=CC) 366, N-H in CCc1cccc(N)c1 379; ΔH 679 - 745 = -66 kJ/mol